# Computed bond dissociation enthalpies (isolated molecules, 298.15 K, ±2 kJ/mol)

## CCC(CCS(C)(=O)=O)CC(C)(C)C

bond: radicals formed | bond dissociation enthalpy (kJ/mol)
C-S: CCC(CC[S](=O)=O)CC(C)(C)C + methyl radical ([CH3]) | 299.7
C-S: [CH2]CC(CC)CC(C)(C)C + C[S](=O)=O | 301.7
C-C: [CH2]C(CC)CCS(C)(=O)=O + tert-butyl radical (C[C](C)C) | 350.8
C-C: CC[CH]CC(C)(C)C + [CH2]CS(C)(=O)=O | 353.6
C-C: ethyl radical ([CH2]C) + CC(C)(C)C[CH]CCS(C)(=O)=O | 354.4
C-C: CCC(CCS(C)(=O)=O)C[C](C)C + methyl radical ([CH3]) | 356.6
C-C: CC[CH]CCS(C)(=O)=O + [CH2]C(C)(C)C | 358.5
C-C: methyl radical ([CH3]) + [CH2]C(CCS(C)(=O)=O)CC(C)(C)C | 371.1
C-C: [CH2]C(CC)CC(C)(C)C + [CH2]S(C)(=O)=O | 386.4
C-H: CC[C](CCS(C)(=O)=O)CC(C)(C)C + hydrogen atom ([H]) | 395.5
C-H: CCC([CH]CS(C)(=O)=O)CC(C)(C)C + hydrogen atom ([H]) | 400.0
C-H: CCC([CH]C(C)(C)C)CCS(C)(=O)=O + hydrogen atom ([H]) | 406.1
C-H: C[CH]C(CCS(C)(=O)=O)CC(C)(C)C + hydrogen atom ([H]) | 408.3
C-H: CCC(C[CH]S(C)(=O)=O)CC(C)(C)C + hydrogen atom ([H]) | 414.2
C-H: [CH2]CC(CCS(C)(=O)=O)CC(C)(C)C + hydrogen atom ([H]) | 420.9
C-H: [CH2]C(C)(C)CC(CC)CCS(C)(=O)=O + hydrogen atom ([H]) | 427.0
C-H: [CH2]S(=O)(=O)CCC(CC)CC(C)(C)C + hydrogen atom ([H]) | 437.3

## CCC(CF)CCC(C)(C)C

C-C: [CH2]CC(CC)CF + tert-butyl radical (C[C](C)C) | 357.2
C-C: CCC(CF)CC[C](C)C + methyl radical ([CH3]) | 363.4
C-C: CC[CH]CF + [CH2]CC(C)(C)C | 363.7
C-C: ethyl radical ([CH2]C) + CC(C)(C)CC[CH]CF | 365.5
C-C: methyl radical ([CH3]) + [CH2]C(CF)CCC(C)(C)C | 370.5
C-C: [CH2]C(CC)CF + [CH2]C(C)(C)C | 371.9
C-C: CC[CH]CCC(C)(C)C + [CH2]F | 375.6
C-H: CC[C](CF)CCC(C)(C)C + hydrogen atom ([H]) | 404.1
C-H: C[CH]C(CF)CCC(C)(C)C + hydrogen atom ([H]) | 410.7
C-H: CCC([CH]CC(C)(C)C)CF + hydrogen atom ([H]) | 410.8
C-H: CCC(CF)C[CH]C(C)(C)C + hydrogen atom ([H]) | 412.4
C-H: CCC([CH]F)CCC(C)(C)C + hydrogen atom ([H]) | 414.4
C-H: [CH2]CC(CF)CCC(C)(C)C + hydrogen atom ([H]) | 421.5
C-H: [CH2]C(C)(C)CCC(CC)CF + hydrogen atom ([H]) | 428.3
C-F: [CH2]C(CC)CCC(C)(C)C + fluorine atom ([F]) | 471.7